Calculated reaction enthalpies from bond strengths (isolated molecules, 298.15 K, bond dissociation enthalpies in kJ/mol, from a machine-learned potential, ±2 kJ/mol)

OCCC#CCc1ccccc1 + C → CCC#CCCO + c1ccccc1: ΔH 18 kJ/mol
  broken: C-C in OCCC#CCc1ccccc1 380, C-H in C 438
  formed: C-C in CCC#CCCO 329, C-H in c1ccccc1 471